Computed tautomers (gas phase, 298.15 K, ±2 kJ/mol)

tautomer A             tautomer B             ΔH (A to B) (kJ/mol)  ΔG (A to B) (kJ/mol)
C#CC=C(O)N(C)CN(C)C    C#CCC(=O)N(C)CN(C)C    -55.4                 -57.2
C#CC=C(O)N(C)COC       C#CCC(=O)N(C)COC       -53.6                 -55.3
C#CC=C(O)N(C)COC(C)=O  C#CCC(=O)N(C)COC(C)=O  -50.4                 -55.7
C#CCC(=O)N(C)COC(=C)O  C#CCC(=O)N(C)COC(C)=O  -103.2                -111.3
C#CC=C(O)N(C)COC(=C)O  C#CCC(=O)N(C)COC(C)=O  -163.8                -171.8